# Computed heats of reaction (isolated molecules, 298.15 K, machine-learned potential, ±2 kJ/mol)

reaction: ΔH (kJ/mol) | Gibbs energy of reaction (kJ/mol) | log10 K
N#CC(=O)C(=O)[SiH3] + [H][H] ⇌ N#CC(=O)C(O)[SiH3]: -113.0 | -74.5 | 13.0
N#CC(=O)C(=O)[SiH3] + C ⇌ CC(=O)[SiH3] + N#CC=O: 15.5 | 5.5 | -1.0